Geometry and vibrations, calculated (isolated molecules, Å, at the energy minimum)

NCC[C@@H](N=O)c1ccc(N)cc1, C9H13N3O

26
NCC[C@@H](N=O)c1ccc(N)cc1 C9H13N3O
O -3.099 -2.028 0.846
H 1.624 -0.047 3.324
C 0.784 -1.063 -0.591
C 0.024 0.828 2.397
C 1.176 0.254 -2.579
C -0.806 0.605 -1.240
H -0.347 1.699 -3.026
N -2.641 -1.002 0.404
H -1.978 0.092 2.695
H 1.106 -1.835 0.094
H -0.861 -1.634 1.344
N 0.682 -0.297 3.058
H 2.506 -1.268 -1.854
C -1.338 0.409 1.866
C -0.026 0.924 -2.342
H 0.193 -0.535 3.912
H 1.498 1.038 -4.421
N 1.993 0.617 -3.653
H -0.109 1.700 3.046
H -1.822 1.266 1.393
H -1.738 1.129 -1.082
H 0.652 1.138 1.561
C -1.239 -0.736 0.857
C -0.412 -0.393 -0.348
H 2.602 -0.117 -3.973
C 1.574 -0.743 -1.687

Frequencies (harmonic, cm-1): 30, 43, 57, 90, 118, 174, 180, 236, 279, 286, 316, 370, 385, 414, 427, 471, 504, 543, 601, 640, 650, 741, 772, 824, 831, 837, 855, 903, 913, 951, 973, 980, 1022, 1034, 1082, 1094, 1110, 1144, 1159, 1199, 1226, 1256, 1293, 1306, 1320, 1335, 1356, 1382, 1390, 1429, 1474, 1487, 1518, 1558, 1587, 1634, 1657, 1660, 1675, 2997, 3030, 3076, 3086, 3099, 3171, 3171, 3190, 3192, 3502, 3566, 3590, 3668
Zero-point energy: 568.9 kJ/mol
Entropy at 298.15 K (vibrations below 60 cm^-1 counted as 60): 476.1 J/(mol K)
Rotational constants (GHz): 1.209, 0.492, 0.413

NCC[C@@H](O)N=O, C3H8N2O2

15
NCC[C@@H](O)N=O C3H8N2O2
N -1.033 -1.150 -1.483
H 1.596 -0.640 0.549
C 0.507 1.052 -0.227
H -0.629 2.255 0.991
H -1.076 -0.369 1.154
H -0.178 1.270 -1.046
H 0.116 -2.412 -0.337
H 1.389 1.683 -0.372
O -2.125 -0.683 -1.288
H 1.486 -0.585 -1.207
C 0.930 -0.410 -0.285
H 0.449 1.352 1.803
O -0.987 -1.314 0.938
N -0.201 1.341 1.028
C -0.244 -1.389 -0.218

Frequencies (harmonic, cm-1): 68, 100, 220, 256, 276, 331, 375, 413, 582, 720, 761, 793, 844, 860, 967, 974, 1020, 1108, 1125, 1212, 1254, 1292, 1339, 1373, 1386, 1433, 1472, 1502, 1525, 1609, 1657, 3018, 3051, 3070, 3090, 3106, 3504, 3577, 3593
Zero-point energy: 328.1 kJ/mol
Entropy at 298.15 K (vibrations below 60 cm^-1 counted as 60): 358.3 J/(mol K)
Rotational constants (GHz): 3.768, 2.021, 1.987

Nc1ccc([C@@H](CCC(=O)O)N=O)cc1, C10H12N2O3

27
Nc1ccc([C@@H](CCC(=O)O)N=O)cc1 C10H12N2O3
O 1.471 -1.710 3.090
C 0.390 -2.104 1.033
C 0.542 -2.200 -0.476
H 2.333 -1.523 3.480
H -3.057 1.420 -1.141
C 1.670 -1.803 1.759
H 1.253 -2.985 -0.732
H -1.622 -0.474 -1.760
H -3.136 3.668 -0.270
H -1.865 4.365 0.544
N 1.044 -0.951 -2.619
H 0.005 -3.040 1.441
C -0.179 2.423 0.332
O 2.757 -1.660 1.261
H 2.021 -0.666 -0.837
C 0.629 1.351 -0.022
H 0.227 3.235 0.921
C 0.127 0.288 -0.769
H -0.417 -2.493 -0.903
H -0.332 -1.333 1.311
O 0.579 -1.957 -3.097
C -1.209 0.333 -1.167
C -2.023 1.402 -0.823
H 1.665 1.338 0.291
N -2.348 3.507 0.334
C -1.516 2.462 -0.066
C 0.992 -0.895 -1.115

Frequencies (harmonic, cm-1): 21, 36, 40, 59, 77, 131, 170, 190, 236, 257, 289, 306, 340, 396, 415, 425, 497, 521, 537, 543, 618, 629, 646, 657, 707, 735, 744, 830, 832, 835, 841, 868, 924, 958, 974, 1011, 1033, 1059, 1090, 1117, 1145, 1169, 1201, 1204, 1228, 1243, 1276, 1310, 1317, 1336, 1354, 1367, 1390, 1432, 1464, 1474, 1484, 1558, 1587, 1633, 1657, 1675, 1811, 3056, 3063, 3083, 3097, 3113, 3167, 3169, 3183, 3186, 3570, 3672, 3773
Zero-point energy: 562.5 kJ/mol
Entropy at 298.15 K (vibrations below 60 cm^-1 counted as 60): 506.3 J/(mol K)
Rotational constants (GHz): 0.757, 0.424, 0.311

Nc1ccc([C@@H](CCF)N=O)cc1, C9H11FN2O

24
Nc1ccc([C@@H](CCF)N=O)cc1 C9H11FN2O
C -0.270 2.125 1.501
H 0.304 3.605 2.764
H 2.222 0.279 0.127
C 1.010 1.619 1.272
N -0.499 3.051 2.517
H -0.127 -2.910 -2.035
H -1.947 0.316 -0.827
O 0.634 -0.377 -3.707
F 1.550 -3.103 -0.021
H -0.319 -3.774 0.274
H -1.371 -2.043 -1.133
H -1.313 3.627 2.380
C -0.295 -2.213 -1.212
H 1.479 -1.053 -1.657
H -2.329 2.022 0.897
C -1.330 1.638 0.732
C 0.167 0.163 -0.470
C 0.411 -0.891 -1.511
C 1.221 0.657 0.294
H 0.050 -2.156 0.919
H 1.842 1.980 1.863
C -1.113 0.670 -0.236
C 0.189 -2.831 0.076
N -0.165 -0.399 -2.805

Frequencies (harmonic, cm-1): 27, 41, 56, 91, 109, 172, 181, 278, 285, 319, 366, 387, 414, 428, 472, 508, 542, 597, 629, 650, 741, 773, 832, 836, 842, 878, 918, 949, 974, 977, 1033, 1069, 1086, 1109, 1120, 1147, 1200, 1222, 1228, 1269, 1300, 1310, 1331, 1356, 1384, 1386, 1428, 1474, 1478, 1521, 1558, 1592, 1633, 1658, 1676, 3046, 3065, 3081, 3100, 3122, 3172, 3173, 3189, 3193, 3570, 3673
Zero-point energy: 503.8 kJ/mol
Entropy at 298.15 K (vibrations below 60 cm^-1 counted as 60): 468.4 J/(mol K)
Rotational constants (GHz): 1.186, 0.485, 0.407

Nc1ccc([C@@H](CO)N=O)cc1, C8H10N2O2

22
Nc1ccc([C@@H](CO)N=O)cc1 C8H10N2O2
H -1.265 -2.064 0.782
H 1.326 -0.348 -1.342
O -1.921 -3.114 -1.566
C -0.117 -0.344 0.253
C -0.615 -1.735 -0.032
O 0.864 -3.210 -0.950
H -1.204 -3.716 -1.778
H 2.105 1.939 -0.929
C 1.330 1.515 -0.303
H -0.669 -1.571 -2.174
H -1.420 -0.007 1.923
C -0.649 0.416 1.292
C 0.788 2.276 0.735
H 1.044 3.944 1.864
C -0.211 1.710 1.530
H -2.161 -1.121 -1.352
N 1.189 3.595 0.932
C 0.882 0.224 -0.537
N 0.578 -2.644 0.080
H -0.644 2.288 2.336
H 2.113 3.808 0.596
C -1.344 -1.840 -1.359

Frequencies (harmonic, cm-1): 41, 67, 82, 151, 182, 222, 262, 294, 315, 368, 400, 409, 416, 430, 534, 568, 608, 639, 674, 740, 815, 823, 830, 840, 873, 951, 973, 985, 1033, 1081, 1092, 1111, 1146, 1193, 1202, 1206, 1270, 1313, 1319, 1344, 1361, 1397, 1417, 1473, 1494, 1559, 1578, 1633, 1657, 1676, 3043, 3066, 3113, 3170, 3172, 3186, 3188, 3573, 3677, 3842
Zero-point energy: 461.0 kJ/mol
Entropy at 298.15 K (vibrations below 60 cm^-1 counted as 60): 439.8 J/(mol K)
Rotational constants (GHz): 2.394, 0.472, 0.446

Nc1ccc([C@@H](C[N+](=O)[O-])N=O)cc1, C8H9N3O3

23
Nc1ccc([C@@H](C[N+](=O)[O-])N=O)cc1 C8H9N3O3
C 0.644 -0.921 0.323
N -1.308 -3.770 -0.970
H -1.777 -3.933 -1.844
N 1.964 1.624 -0.476
H -0.788 1.889 1.597
C 0.270 1.973 1.358
H 0.686 -3.042 0.620
N 0.626 3.405 1.621
C -1.429 -1.401 -1.454
C -0.989 -0.106 -1.229
H -1.458 0.714 -1.756
H 0.016 2.248 -0.763
C 0.510 1.563 -0.075
O 0.858 3.703 2.778
C 0.045 0.155 -0.333
H -0.648 -4.498 -0.756
C -0.833 -2.476 -0.791
O 0.619 4.178 0.676
H -2.240 -1.583 -2.147
H 1.464 -0.751 1.009
O 2.710 1.856 0.441
H 0.846 1.392 2.069
C 0.212 -2.219 0.101

Frequencies (harmonic, cm-1): 36, 46, 58, 68, 94, 157, 209, 224, 272, 304, 343, 384, 399, 416, 473, 526, 552, 589, 593, 644, 682, 722, 742, 819, 824, 831, 848, 873, 942, 957, 974, 1002, 1033, 1088, 1132, 1148, 1191, 1204, 1236, 1266, 1316, 1317, 1342, 1361, 1385, 1412, 1458, 1474, 1560, 1590, 1620, 1633, 1657, 1676, 3103, 3103, 3170, 3174, 3178, 3187, 3190, 3576, 3680
Zero-point energy: 455.0 kJ/mol
Entropy at 298.15 K (vibrations below 60 cm^-1 counted as 60): 478.3 J/(mol K)
Rotational constants (GHz): 1.836, 0.323, 0.316